Computed electron affinities of radicals (gas phase, 298.15 K, ±0.5 kcal/mol)

| radical | anion | electron affinity (kcal/mol) |
| --- | --- | --- |
| [CH2]C(=O)N=CCF | [CH2-]C(=O)N=CCF | 52.5 |
| [O]B(O)c1cncnc1 | [O-]B(O)c1cncnc1 | 86.0 |